# Effects of one substituent, calculated (gas phase)

## Length of the C=N bond

substituent,molecule,length of the C=N bond (Å)
trifluoromethoxy,Cc1ccc(C(=N)COC(F)(F)F)cc1,1.273
ethynyl,C#CCC(=N)c1ccc(C)cc1,1.274
nitro,Cc1ccc(C(=N)C[N+](=O)[O-])cc1,1.275
vinyl,C=CCC(=N)c1ccc(C)cc1,1.277
ethyl,CCCC(=N)c1ccc(C)cc1,1.278
H,CC(=N)c1ccc(C)cc1,1.279
dimethylphosphino,Cc1ccc(C(=N)CP(C)C)cc1,1.281

## Length of the N:O bond

substituent,molecule,length of the N:O bond (Å)
cyano,N#Cc1cc(O)no1,1.390
acetyl,CC(=O)c1cc(O)no1,1.391
carbamoyl,NC(=O)c1cc(O)no1,1.396
trifluoromethyl,Oc1cc(C(F)(F)F)on1,1.396
H,Oc1ccon1,1.397
nitro,O=[N+]([O-])c1cc(O)no1,1.397
methylsulfonyl,CS(=O)(=O)c1cc(O)no1,1.397
tert-butyl,CC(C)(C)c1cc(O)no1,1.400
chloro,Oc1cc(Cl)on1,1.404
acetoxy,CC(=O)Oc1cc(O)no1,1.407
methylthio,CSc1cc(O)no1,1.408
hydroxy,Oc1cc(O)on1,1.417